## Computed heats of reaction (gas phase, 298.15 K, from a machine-learned potential, ±3 kJ/mol)

| reaction | type | reaction enthalpy (kJ/mol) | Gibbs energy of reaction (kJ/mol) |
| --- | --- | --- | --- |
| O=C(Cl)Cc1ccccc1 + C -> CCc1ccccc1 + O=CCl | exchange of groups with methane | 41.6 | 32.5 |
| O=C(Cl)Cc1ccccc1 + O[N+](=O)[O-] -> O=C(Cl)Cc1cccc([N+](=O)[O-])c1 + O | nitration of the aromatic ring with nitric acid | -123.6 | -116.8 |
| O=C(Cl)Cc1ccccc1 + O -> O=C(O)Cc1ccccc1 + Cl | hydrolysis of the acyl chloride | -37.7 | -34.8 |
| O=C(Cl)Cc1ccccc1 + ClCl -> O=C(Cl)Cc1cccc(Cl)c1 + Cl | chlorination of the aromatic ring | -121.4 | -118.6 |